Effects of one substituent (calculated, isolated molecules, 298.15 K, from a machine-learned potential, ±0.5 kcal/mol)

Bond dissociation enthalpy:

substituent    molecule                      product                                 bond dissociation enthalpy (kcal/mol)
chloro         CC(Cl)C[N+](=O)[O-]           [CH2]C(Cl)C[N+](=O)[O-] + [H]           102.2
hydroxymethyl  CC(CO)C[N+](=O)[O-]           [CH2]C(CO)C[N+](=O)[O-] + [H]           103.3
hydroxy        CC(O)C[N+](=O)[O-]            [CH2]C(O)C[N+](=O)[O-] + [H]            103.0
H              CCC[N+](=O)[O-]               [CH2]CC[N+](=O)[O-] + [H]               102.1
dimethylamino  CC(C[N+](=O)[O-])N(C)C        [CH2]C(C[N+](=O)[O-])N(C)C + [H]        102.3
sulfooxy       CC(C[N+](=O)[O-])OS(=O)(=O)O  [CH2]C(C[N+](=O)[O-])OS(=O)(=O)O + [H]  103.8
acetoxy        CC(=O)OC(C)C[N+](=O)[O-]      [CH2]C(C[N+](=O)[O-])OC(C)=O + [H]      103.3
methylthio     CSC(C)C[N+](=O)[O-]           [CH2]C(C[N+](=O)[O-])SC + [H]           101.6

Hydration of the carbonyl group with O:

substituent      molecule                product                   reaction enthalpy (kcal/mol)
nitro            C#CCC(=O)C[N+](=O)[O-]  C#CCC(O)(O)C[N+](=O)[O-]  -10.8
cyclopropyl      C#CCC(=O)CC1CC1         C#CCC(O)(O)CC1CC1         -8.0
ethynyl          C#CCC(=O)CC#C           C#CCC(O)(O)CC#C           -8.7
acetamido        C#CCC(=O)CNC(C)=O       C#CCC(O)(O)CNC(C)=O       -9.2
fluoro           C#CCC(=O)CF             C#CCC(O)(O)CF             -9.5
carboxy          C#CCC(=O)CC(=O)O        C#CCC(O)(O)CC(=O)O        -9.6
methyl           C#CCC(=O)CC             C#CCC(O)(O)CC             -6.6
methoxycarbonyl  C#CCC(=O)CC(=O)OC       C#CCC(O)(O)CC(=O)OC       -9.6